A distorted molecule: calculated positions (pm) and forces (nN, ±0.014); atoms in the order of the SMILES, hydrogens last

CN(C)CCCCC#N

Energy above the relaxed shape: 1396 zJ

Positions:
C1 -156.0 -178.6 -73.2
N2 -71.3 -99.5 20.0
C3 -45.0 -174.9 124.1
C4 55.2 -45.6 -39.9
C5 146.1 42.6 48.2
C6 55.4 148.0 84.2
C7 -9.2 221.3 -23.4
C8 41.9 267.7 -131.9
N9 130.8 317.3 -209.0
H10 -110.5 -271.2 -116.0
H11 -160.5 -124.6 -189.0
H12 -229.1 -193.3 -41.0
H13 -139.6 -206.7 206.0
H14 0.2 -105.9 214.8
H15 14.8 -278.3 112.0
H16 32.6 -2.2 -133.3
H17 116.6 -143.7 -61.3
H18 240.0 89.9 -18.1
H19 192.7 -2.2 115.9
H20 -8.8 128.1 153.0
H21 106.7 227.4 119.2
H22 -94.3 162.3 -76.7
H23 -73.1 317.6 -0.7

Forces:
C1 33.205 8.804 -20.624
N2 -1.876 3.737 -7.124
C3 0.793 -5.099 15.763
C4 3.167 -7.537 0.317
C5 -3.029 4.950 -14.387
C6 4.765 4.277 -3.384
C7 -15.137 -2.213 3.604
C8 19.897 10.025 -18.023
N9 -10.071 -5.253 7.149
H10 0.353 0.208 1.847
H11 -0.640 -1.195 5.548
H12 -31.596 -5.886 13.688
H13 2.822 0.955 -4.795
H14 -0.047 -2.831 -3.603
H15 -1.340 3.435 0.041
H16 -0.358 0.930 -1.411
H17 -1.200 2.458 -0.250
H18 -4.219 -2.064 1.849
H19 5.236 -6.180 9.753
H20 -6.723 -2.825 6.474
H21 3.805 3.907 3.555
H22 0.792 0.215 2.314
H23 1.401 -2.820 1.700

Bond to hydrogen, length, relaxed length, force on H away from its neighbour:
C1–H10 111.7 110.1 -0.736
C1–H11 127.9 108.9 -5.507
C1–H12 81.2 108.8 34.930
C3–H13 129.1 108.9 -5.345
C3–H14 122.6 108.8 -4.276
C3–H15 120.1 110.1 -3.630
C4–H16 105.4 109.2 1.709
C4–H17 117.7 110.2 -2.629
C5–H18 124.3 109.2 -4.959
C5–H19 93.6 109.0 12.618
C6–H20 96.2 108.9 9.703
C6–H21 100.8 109.1 6.248
C7–H22 116.5 109.0 -1.747
C7–H23 117.8 109.0 -2.738